Bond dissociation enthalpy by substituent (calculated, gas phase, 298.15 K, ±3 kJ/mol)

substituent     molecule                     product                              bond dissociation enthalpy (kJ/mol)
isopropyl       CSc1cc2ccc(C(C)C)cc2o1       CSc1cc2ccc(C(C)C)[c]c2o1 + [H]       479
vinyl           C=Cc1ccc2cc(SC)oc2c1         C=Cc1[c]c2oc(SC)cc2cc1 + [H]         480
methyl          CSc1cc2ccc(C)cc2o1           CSc1cc2ccc(C)[c]c2o1 + [H]           481
phenyl          CSc1cc2ccc(-c3ccccc3)cc2o1   CSc1cc2ccc(-c3ccccc3)[c]c2o1 + [H]   481
bromo           CSc1cc2ccc(Br)cc2o1          CSc1cc2ccc(Br)[c]c2o1 + [H]          487
formyl          CSc1cc2ccc(C=O)cc2o1         CSc1cc2ccc(C=O)[c]c2o1 + [H]         488
cyano           CSc1cc2ccc(C#N)cc2o1         CSc1cc2ccc(C#N)[c]c2o1 + [H]         489
methylsulfonyl  CSc1cc2ccc(S(C)(=O)=O)cc2o1  CSc1cc2ccc(S(C)(=O)=O)[c]c2o1 + [H]  489